Bonds broken and formed, computed (isolated molecules, 298.15 K, bond dissociation enthalpies in kcal/mol, machine-learned potential, ±0.5 kcal/mol):

NN=CC=O + hydrogen fluoride (F) -> NF + N=CC=O: ΔH 43.4 kcal/mol
  broken: N-N in NN=CC=O 68.0, F-H in hydrogen fluoride (F) 136.3
  formed: N-F in NF 69.7, N-H in N=CC=O 91.2

CSCC(=O)NCB(O)O + hydrogen ([H][H]) -> dimethyl sulfide (CSC) + O=CNCB(O)O: ΔH -1.8 kcal/mol
  broken: C-C in CSCC(=O)NCB(O)O 83.8, H-H in hydrogen ([H][H]) 104.1
  formed: C-H in dimethyl sulfide (CSC) 93.5, C-H in O=CNCB(O)O 96.2